Computed bonds broken and formed (isolated molecules, 298.15 K, bond dissociation enthalpies in kcal/mol, machine-learned potential, ±0.6 kcal/mol)

O=Cc1ccc(C(=O)O)[nH]1 + Br → O=C(O)Br + O=Cc1ccc[nH]1; broken C-C in O=Cc1ccc(C(=O)O)[nH]1 114.7, Br-H in Br 87.2; formed C-Br in O=C(O)Br 68.8, C-H in O=Cc1ccc[nH]1 119.6; ΔH 201.9 - 188.4 = 13.5 kcal/mol

N#CC(Cl)NC(=O)c1ccccc1 + N → N#CC(N)(Cl)NC(=O)c1ccccc1 + [H][H]; broken C-H in N#CC(Cl)NC(=O)c1ccccc1 88.8, N-H in N 107.2; formed C-N in N#CC(N)(Cl)NC(=O)c1ccccc1 79.0, H-H in [H][H] 104.1; ΔH 196.0 - 183.1 = 12.9 kcal/mol